# Vibrations, computed (gas phase, harmonic)

## N#CC[C@H]1COC(=O)[C@H]1c1ccc([N+](=O)[O-])cc1, C12H10N2O4

Vibrational wavenumbers, cm⁻¹: 27, 38, 57, 61, 76, 113, 135, 158, 188, 223, 258, 288, 339, 361, 371, 417, 437, 497, 512, 526, 543, 602, 640, 693, 703, 716, 739, 770, 821, 852, 863, 871, 879, 915, 949, 966, 986, 999, 1008, 1030, 1036, 1094, 1126, 1135, 1136, 1185, 1204, 1216, 1225, 1236, 1253, 1313, 1320, 1336, 1345, 1367, 1386, 1398, 1407, 1447, 1475, 1531, 1538, 1588, 1652, 1655, 1851, 2299, 3029, 3055, 3067, 3098, 3114, 3141, 3180, 3216, 3236, 3236
Zero-point energy: 131.2 kcal/mol
Entropy at 298.15 K (vibrations below 60 cm^-1 counted as 60): 526.7 J/(mol K)
Rotational constants (GHz): 0.769, 0.225, 0.197

## CC(C)C1CCOCC1, C8H16O

Vibrational wavenumbers, cm⁻¹: 57, 115, 183, 231, 237, 253, 319, 346, 408, 410, 442, 475, 492, 588, 817, 824, 866, 900, 928, 931, 977, 977, 1004, 1030, 1051, 1102, 1113, 1150, 1192, 1196, 1208, 1211, 1273, 1276, 1302, 1330, 1339, 1356, 1376, 1381, 1391, 1404, 1406, 1421, 1428, 1475, 1488, 1494, 1501, 1505, 1511, 1512, 1524, 2969, 2970, 2976, 3005, 3025, 3027, 3029, 3030, 3087, 3089, 3097, 3103, 3103, 3105, 3122, 3124
Zero-point energy: 145.2 kcal/mol
Entropy at 298.15 K (vibrations below 60 cm^-1 counted as 60): 393.9 J/(mol K)
Rotational constants (GHz): 3.051, 1.054, 0.834

## FC(F)/C=C/C=C\c1ccco1, C9H8F2O

Vibrational wavenumbers, cm⁻¹: 36, 46, 68, 100, 165, 187, 218, 262, 382, 408, 476, 520, 588, 603, 631, 677, 750, 769, 780, 828, 871, 884, 900, 942, 975, 1015, 1033, 1054, 1078, 1105, 1126, 1172, 1186, 1234, 1243, 1283, 1315, 1333, 1371, 1404, 1430, 1440, 1529, 1594, 1672, 1702, 3103, 3162, 3177, 3185, 3204, 3259, 3270, 3292
Zero-point energy: 94.4 kcal/mol
Entropy at 298.15 K (vibrations below 60 cm^-1 counted as 60): 439.5 J/(mol K)
Rotational constants (GHz): 2.347, 0.343, 0.316